# Bond dissociation enthalpies, computed (isolated molecules, 298.15 K, from a machine-learned potential, ±2 kJ/mol)

## Cc1cc(C#N)nc(C(C)C)c1

bond: radicals formed; bond dissociation enthalpy (kJ/mol)
- C-C: [CH3] (methyl radical) + CC(C)c1c[c]cc(C#N)n1; 437
- C-C: Cc1c[c]nc(C(C)C)c1 + [C]#N; 529
- C-C: Cc1c[c]nc(C#N)c1 + C[CH]C (isopropyl radical); 416
- C-C: C[CH]c1cc(C)cc(C#N)n1 + [CH3] (methyl radical); 323
- C-H: [CH2]c1cc(C#N)nc(C(C)C)c1 + [H] (hydrogen atom); 381
- C-H: Cc1[c]c(C#N)nc(C(C)C)c1 + [H] (hydrogen atom); 480
- C-H: C[C](C)c1cc(C)cc(C#N)n1 + [H] (hydrogen atom); 361
- C-H: [CH2]C(C)c1cc(C)cc(C#N)n1 + [H] (hydrogen atom); 428
- C-H: Cc1[c]c(C(C)C)nc(C#N)c1 + [H] (hydrogen atom); 474

## CC=CCOP(=O)(O)O

- C-C: [CH3] (methyl radical) + [CH]=CCOP(=O)(O)O; 431
- C-C: [CH]=CC + [CH2]OP(=O)(O)O; 425
- C-O: [CH2]C=CC + [O]P(=O)(O)O; 327
- O-P: CC=CC[O] + O=[P](O)O; 473
- O-P: CC=CCO[P](=O)O + [OH] (hydroxyl radical); 514
- C-H: [CH2]C=CCOP(=O)(O)O + [H] (hydrogen atom); 369
- C-H: C[C]=CCOP(=O)(O)O + [H] (hydrogen atom); 455
- C-H: CC=[C]COP(=O)(O)O + [H] (hydrogen atom); 461
- C-H: CC=C[CH]OP(=O)(O)O + [H] (hydrogen atom); 352
- O-H: CC=CCOP([O])(=O)O + [H] (hydrogen atom); 482

## FCS

- C-F: [F] (fluorine atom) + [CH2]S; 442
- C-S: [CH2]F + [SH] (sulfanyl radical); 317
- C-H: F[CH]S + [H] (hydrogen atom); 405
- S-H: FC[S] + [H] (hydrogen atom); 364

## CC(C)(C)CC=CCS

- C-C: [CH3] (methyl radical) + C[C](C)CC=CCS; 366
- C-C: C[C](C)C (tert-butyl radical) + [CH2]C=CCS; 302
- C-C: [CH2]C(C)(C)C + [CH]=CCS; 427
- C-C: [CH]=CCC(C)(C)C + [CH2]S; 400
- C-S: [CH2]C=CCC(C)(C)C + [SH] (sulfanyl radical); 253
- C-H: [CH2]C(C)(C)CC=CCS + [H] (hydrogen atom); 427
- C-H: CC(C)(C)[CH]C=CCS + [H] (hydrogen atom); 368
- C-H: CC(C)(C)C[C]=CCS + [H] (hydrogen atom); 451
- C-H: CC(C)(C)CC=[C]CS + [H] (hydrogen atom); 453
- C-H: CC(C)(C)CC=C[CH]S + [H] (hydrogen atom); 345
- S-H: CC(C)(C)CC=CC[S] + [H] (hydrogen atom); 366